Isomers, computed (gas phase, 298.15 K, from a machine-learned potential, ±0.3 kcal/mol)

C13H24BN5O4S:

{"isomer": "CCN(c1nnsc1N)[C@H]1OC[C@H]2C[C@H](N(C)C)[C@H](B(O)O)[C@H]2O1", "relative_enthalpy_kcal_per_mol": 0.0}
{"isomer": "CCN(c1nnsc1N)[C@H]1OC[C@H]2C[C@H](N(C)C)[C@@H](B(O)O)[C@H]2O1", "relative_enthalpy_kcal_per_mol": 4.7}
{"isomer": "CCN(c1nnsc1N)[C@H]1OC[C@H]2C[C@H](N(C)C)[C@@H](B(O)O)[C@@H]2O1", "relative_enthalpy_kcal_per_mol": 7.0}
{"isomer": "CCN(c1nnsc1N)[C@H]1OC[C@H]2C[C@@H](N(C)C)[C@H](B(O)O)[C@@H]2O1", "relative_enthalpy_kcal_per_mol": 9.9}

C16H24N4O2S2:

{"isomer": "C[C@H]1CCC[C@H](Sc2cccc(S[C@]3(/C=N/O)NCCO3)c2)NN1", "relative_enthalpy_kcal_per_mol": 0.0}
{"isomer": "C[C@H]1CCC[C@H](Sc2cccc(S[C@@]3(/C=N/O)NCCO3)c2)NN1", "relative_enthalpy_kcal_per_mol": 2.8}
{"isomer": "C[C@H]1CCC[C@@H](Sc2cccc(S[C@]3(/C=N/O)NCCO3)c2)NN1", "relative_enthalpy_kcal_per_mol": 6.5}
{"isomer": "C[C@H]1CCC[C@H](Sc2cccc(S[C@@]3(/C=N\\O)NCCO3)c2)NN1", "relative_enthalpy_kcal_per_mol": 6.8}

C10H17N5O5S2:

{"isomer": "CC[C@H]1C[C@@H](S(N)(=O)=O)[C@H]([N+](=O)[O-])CN1CSc1cnno1", "relative_enthalpy_kcal_per_mol": 0.0}
{"isomer": "CC[C@H]1C[C@H](S(N)(=O)=O)[C@@H]([N+](=O)[O-])CN1CSc1cnno1", "relative_enthalpy_kcal_per_mol": 1.0}
{"isomer": "CC[C@H]1C[C@@H](S(N)(=O)=O)[C@@H]([N+](=O)[O-])CN1CSc1cnno1", "relative_enthalpy_kcal_per_mol": 1.8}
{"isomer": "CC[C@H]1C[C@H](S(N)(=O)=O)[C@H]([N+](=O)[O-])CN1CSc1cnno1", "relative_enthalpy_kcal_per_mol": 2.4}

C8H14O2:

{"isomer": "CC(C)(C)[C@H]1CCC(=O)O1", "relative_enthalpy_kcal_per_mol": 0.0}
{"isomer": "CC(=O)OC/C=C/C(C)C", "relative_enthalpy_kcal_per_mol": 18.5}
{"isomer": "O[C@H]1CCC[C@H](C2CC2)O1", "relative_enthalpy_kcal_per_mol": 33.9}
{"isomer": "CC#CCC(O)(O)C(C)C", "relative_enthalpy_kcal_per_mol": 41.9}
{"isomer": "C=CC[C@H](CC=O)COC", "relative_enthalpy_kcal_per_mol": 48.1}
{"isomer": "C1CC[C@H]2COO[C@H]2CC1", "relative_enthalpy_kcal_per_mol": 76.1}